Computed electron affinities of radicals (isolated molecules, 298.15 K, ±1.9 kJ/mol)

radical,anion,electron affinity (kJ/mol)
Cc1ccncc1[NH],Cc1ccncc1[NH-],179
Cc1ccncc1[S],Cc1ccncc1[S-],252
Cc1cnccc1C[NH],Cc1cnccc1C[NH-],118
Cc1cnccc1[O],Cc1cnccc1[O-],279